Calculated bonds broken and formed (gas phase, 298.15 K, bond dissociation enthalpies in kJ/mol, from a machine-learned potential, ±2 kJ/mol)

O=[N+]([O-])C1C=CCC=C1 + F (hydrogen fluoride) -> FC1C=CCC=C1 + O=[NH+][O-]: ΔH 54.6 kJ/mol
  broken: C-N in O=[N+]([O-])C1C=CCC=C1 153.7, F-H in F (hydrogen fluoride) 570.3
  formed: C-F in FC1C=CCC=C1 374.9, N-H in O=[NH+][O-] 294.5